**Reaction thermochemistry (computed, gas phase, 298.15 K, ±0.03 eV)**

| reaction | type | reaction enthalpy (eV) | ΔG (eV) |
| --- | --- | --- | --- |
| CS(=O)C(SC#N)C(Br)CBr = C=CC(SC#N)S(C)=O + BrBr | reverse of the addition of bromine to the C=C bond | 1.106 | 0.598 |
| CC(O)C(SC#N)S(C)=O = C=CC(SC#N)S(C)=O + O | reverse of the addition of water to the C=C bond | 0.709 | 0.178 |
| CS(=O)C(CCBr)SC#N = C=CC(SC#N)S(C)=O + Br | reverse of the addition of hydrogen bromide to the C=C bond | 0.793 | 0.319 |
| CC(Br)C(SC#N)S(C)=O = C=CC(SC#N)S(C)=O + Br | reverse of the addition of hydrogen bromide to the C=C bond | 0.723 | 0.244 |
| C=CC + CS(=O)CSC#N = C=CC(SC#N)S(C)=O + C | reverse of the exchange of groups with methane | -0.192 | -0.096 |
| CS(=O)C(CCO)SC#N = C=CC(SC#N)S(C)=O + O | reverse of the addition of water to the C=C bond | 0.492 | -0.022 |
| C=C + CC(SC#N)S(C)=O = C=CC(SC#N)S(C)=O + C | reverse of the exchange of groups with methane | -0.158 | -0.125 |
| C=CC(S(C)=O)S(=O)C#N + O = C=CC(SC#N)S(C)=O + OO | reverse of the oxidation of the sulfur atom with hydrogen peroxide | 1.766 | 1.717 |
| C=CC + C[Si](C)(C)CSC#N = C=CC(SC#N)[Si](C)(C)C + C | reverse of the exchange of groups with methane | -0.182 | -0.080 |
| C=CC(Cl)(SC#N)[Si](C)(C)C + Cl = C=CC(SC#N)[Si](C)(C)C + ClCl | reverse of the chlorination of a saturated carbon | 1.166 | 1.116 |
| C[Si](C)(C)C(CCO)SC#N = C=CC(SC#N)[Si](C)(C)C + O | reverse of the addition of water to the C=C bond | 0.408 | -0.117 |
| C=C + CC(SC#N)[Si](C)(C)C = C=CC(SC#N)[Si](C)(C)C + C | reverse of the exchange of groups with methane | -0.255 | -0.227 |
| C=CC(SC(N)=O)[Si](C)(C)C = C=CC(SC#N)[Si](C)(C)C + O | reverse of the addition of water to the C≡N bond | 1.028 | 0.534 |
| CC(Cl)C(SC#N)[Si](C)(C)C = C=CC(SC#N)[Si](C)(C)C + Cl | reverse of the addition of hydrogen chloride to the C=C bond | 0.659 | 0.147 |
| C[Si](C)(C)C(SC#N)C1CC=CCC1 = C=CC(SC#N)[Si](C)(C)C + C=CC=C | reverse of the Diels-Alder reaction with 1,3-butadiene | 1.633 | 0.939 |
| C[Si](C)(C)C(CCCl)SC#N = C=CC(SC#N)[Si](C)(C)C + Cl | reverse of the addition of hydrogen chloride to the C=C bond | 0.642 | 0.142 |
| C=CC(SC#N)c1ccc(Cl)cc1Cl + Cl = C=CC(SC#N)c1ccc(Cl)cc1 + ClCl | reverse of the chlorination of the aromatic ring | 1.227 | 1.172 |
| CCC(SC#N)c1ccc(Cl)cc1 = C=CC(SC#N)c1ccc(Cl)cc1 + [H][H] | reverse of the hydrogenation of the C=C bond | 1.358 | 0.969 |
| C=CCSC#N + Cc1ccc(Cl)cc1 = C=CC(SC#N)c1ccc(Cl)cc1 + C | reverse of the exchange of groups with methane | -0.141 | -0.003 |
| CC(Cl)C(SC#N)c1ccc(Cl)cc1 = C=CC(SC#N)c1ccc(Cl)cc1 + Cl | reverse of the addition of hydrogen chloride to the C=C bond | 0.694 | 0.201 |
| C=CC + N#CSCc1ccc(Cl)cc1 = C=CC(SC#N)c1ccc(Cl)cc1 + C | reverse of the exchange of groups with methane | -0.156 | -0.064 |
| N#CSC(c1ccc(Cl)cc1)C1CC=CCC1 = C=CC(SC#N)c1ccc(Cl)cc1 + C=CC=C | reverse of the Diels-Alder reaction with 1,3-butadiene | 1.773 | 1.089 |
| N#CSC(c1ccc(Cl)cc1)C(Br)CBr = C=CC(SC#N)c1ccc(Cl)cc1 + BrBr | reverse of the addition of bromine to the C=C bond | 1.190 | 0.649 |
| C=CC(c1ccc(Cl)cc1)S(=O)C#N + O = C=CC(SC#N)c1ccc(Cl)cc1 + OO | reverse of the oxidation of the sulfur atom with hydrogen peroxide | 1.798 | 1.745 |
| N#CSC(c1ccccc1)C(Br)CBr = C=CC(SC#N)c1ccccc1 + BrBr | reverse of the addition of bromine to the C=C bond | 1.201 | 0.664 |
| C=CC(SC#N)c1ccccc1Cl + Cl = C=CC(SC#N)c1ccccc1 + ClCl | reverse of the chlorination of the aromatic ring | 1.245 | 1.192 |
| C=CC(c1ccccc1)S(=O)C#N + O = C=CC(SC#N)c1ccccc1 + OO | reverse of the oxidation of the sulfur atom with hydrogen peroxide | 1.800 | 1.748 |
| N#CSC(CCO)c1ccccc1 = C=CC(SC#N)c1ccccc1 + O | reverse of the addition of water to the C=C bond | 0.437 | -0.061 |
| CCC(SC#N)c1ccccc1 = C=CC(SC#N)c1ccccc1 + [H][H] | reverse of the hydrogenation of the C=C bond | 1.347 | 0.955 |
| N#CSC(CCBr)c1ccccc1 = C=CC(SC#N)c1ccccc1 + Br | reverse of the addition of hydrogen bromide to the C=C bond | 0.787 | 0.287 |
| C=CC(SC#N)c1ccc([N+](=O)[O-])cc1 + O = C=CC(SC#N)c1ccccc1 + O[N+](=O)[O-] | reverse of the nitration of the aromatic ring with nitric acid | 1.264 | 1.200 |
| C=CC(SC(N)=O)c1ccccc1 = C=CC(SC#N)c1ccccc1 + O | reverse of the addition of water to the C≡N bond | 1.015 | 0.511 |
| C=CC(c1cccs1)S(=O)C#N + O = C=CC(SC#N)c1cccs1 + OO | reverse of the oxidation of the sulfur atom with hydrogen peroxide | 1.792 | 1.722 |
| N#CSC(c1cccs1)C1CC=CCC1 = C=CC(SC#N)c1cccs1 + C=CC=C | reverse of the Diels-Alder reaction with 1,3-butadiene | 1.778 | 1.096 |
| N#CSC(CCCl)c1cccs1 = C=CC(SC#N)c1cccs1 + Cl | reverse of the addition of hydrogen chloride to the C=C bond | 0.703 | 0.214 |
| C=CC(SC#N)c1sccc1Cl + Cl = C=CC(SC#N)c1cccs1 + ClCl | reverse of the chlorination of the aromatic ring | 1.213 | 1.184 |
| C=CC(SC#N)c1ccc(Cl)s1 + Cl = C=CC(SC#N)c1cccs1 + ClCl | reverse of the chlorination of the aromatic ring | 1.079 | 1.059 |
| N#CSC(CCBr)c1cccs1 = C=CC(SC#N)c1cccs1 + Br | reverse of the addition of hydrogen bromide to the C=C bond | 0.797 | 0.298 |
| CCC(SC#N)c1cccs1 = C=CC(SC#N)c1cccs1 + [H][H] | reverse of the hydrogenation of the C=C bond | 1.386 | 1.003 |
| CC(O)C(SC#N)c1cccs1 = C=CC(SC#N)c1cccs1 + O | reverse of the addition of water to the C=C bond | 0.610 | 0.099 |
| C=CC + CSCSC#N = C=CC(SC)SC#N + C | reverse of the exchange of groups with methane | -0.206 | -0.118 |
| CSC(SC#N)C(Br)CBr = C=CC(SC)SC#N + BrBr | reverse of the addition of bromine to the C=C bond | 1.205 | 0.682 |
| C=CC(SC#N)SCCl + Cl = C=CC(SC)SC#N + ClCl | reverse of the chlorination of a saturated carbon | 1.132 | 1.075 |
| C=CC(Cl)(SC)SC#N + Cl = C=CC(SC)SC#N + ClCl | reverse of the chlorination of a saturated carbon | 1.082 | 1.036 |
| CSC(CCO)SC#N = C=CC(SC)SC#N + O | reverse of the addition of water to the C=C bond | 0.485 | -0.037 |
| C=CC(SC)SC(N)=O = C=CC(SC)SC#N + O | reverse of the addition of water to the C≡N bond | 1.028 | 0.532 |
| CSC(SC#N)C(C)O = C=CC(SC)SC#N + O | reverse of the addition of water to the C=C bond | 0.565 | 0.049 |
| C=CC(SC)S(=O)C#N + O = C=CC(SC)SC#N + OO | reverse of the oxidation of the sulfur atom with hydrogen peroxide | 1.779 | 1.726 |
| CC(Cl)C([SiH3])SC#N = C=CC([SiH3])SC#N + Cl | reverse of the addition of hydrogen chloride to the C=C bond | 0.687 | 0.191 |
| CC(Br)C([SiH3])SC#N = C=CC([SiH3])SC#N + Br | reverse of the addition of hydrogen bromide to the C=C bond | 0.765 | 0.277 |
| N#CSC([SiH3])CCCl = C=CC([SiH3])SC#N + Cl | reverse of the addition of hydrogen chloride to the C=C bond | 0.611 | 0.123 |
| CCC([SiH3])SC#N = C=CC([SiH3])SC#N + [H][H] | reverse of the hydrogenation of the C=C bond | 1.317 | 0.923 |
| N#CSC([SiH3])C1CC=CCC1 = C=CC([SiH3])SC#N + C=CC=C | reverse of the Diels-Alder reaction with 1,3-butadiene | 1.690 | 1.025 |
| C=CC([SiH3])SC(N)=O = C=CC([SiH3])SC#N + O | reverse of the addition of water to the C≡N bond | 1.065 | 0.572 |
| C=CC([SiH3])S(=O)C#N + O = C=CC([SiH3])SC#N + OO | reverse of the oxidation of the sulfur atom with hydrogen peroxide | 1.804 | 1.746 |
| N#CSC([SiH3])CCO = C=CC([SiH3])SC#N + O | reverse of the addition of water to the C=C bond | 0.383 | -0.118 |
| C#CC=CSC(C(Br)CBr)C1CCC1 = C#CC=CSC(C=C)C1CCC1 + BrBr | reverse of the addition of bromine to the C=C bond | 1.162 | 0.623 |
| C#CC(Cl)CSC(C=C)C1CCC1 = C#CC=CSC(C=C)C1CCC1 + Cl | reverse of the addition of hydrogen chloride to the C=C bond | 0.261 | -0.208 |
| C#CC=CSC(C=C)CCCC = C#CC=CSC(C=C)C1CCC1 + [H][H] | reverse of the opening of the four-membered ring with hydrogen | 1.433 | 1.110 |
| C#CC(Br)C(Br)SC(C=C)C1CCC1 = C#CC=CSC(C=C)C1CCC1 + BrBr | reverse of the addition of bromine to the C=C bond | 0.874 | 0.352 |
| C#CC=CSCC=C + CC1CCC1 = C#CC=CSC(C=C)C1CCC1 + C | reverse of the exchange of groups with methane | -0.249 | -0.151 |
| C=CC=CSC(C=C)C1CCC1 = C#CC=CSC(C=C)C1CCC1 + [H][H] | reverse of the hydrogenation of the C#C bond to C=C | 1.810 | 1.428 |
| C#CC=CSC(C(C)O)C1CCC1 = C#CC=CSC(C=C)C1CCC1 + O | reverse of the addition of water to the C=C bond | 0.532 | 0.018 |
| C#CC=CSC(C1CC=CCC1)C1CCC1 = C#CC=CSC(C=C)C1CCC1 + C=CC=C | reverse of the Diels-Alder reaction with 1,3-butadiene | 1.672 | 1.004 |